Geometry and vibrations, computed (isolated molecules, Å, at the energy minimum)

C[C@@H]1CC[C@H]2CCC[C@H]2CC1, C11H20

Frequencies (harmonic, cm-1): 31, 97, 216, 219, 230, 249, 281, 304, 321, 359, 398, 455, 503, 550, 564, 586, 699, 799, 841, 863, 870, 903, 927, 935, 948, 958, 988, 1022, 1025, 1031, 1072, 1086, 1086, 1096, 1110, 1143, 1187, 1190, 1206, 1236, 1238, 1257, 1275, 1293, 1308, 1326, 1326, 1338, 1349, 1350, 1355, 1366, 1382, 1393, 1397, 1404, 1408, 1415, 1482, 1484, 1491, 1495, 1496, 1502, 1504, 1508, 1513, 2991, 3000, 3003, 3006, 3011, 3015, 3020, 3021, 3025, 3028, 3037, 3049, 3053, 3055, 3059, 3090, 3092, 3097, 3100, 3106
Zero-point energy: 7.941 eV
Entropy at 298.15 K (vibrations below 60 cm^-1 counted as 60): 414.6 J/(mol K)
Rotational constants (GHz): 2.344, 0.698, 0.576

31
C[C@@H]1CC[C@H]2CCC[C@H]2CC1
C 1.8994 -0.5235 0.0797
H -2.1740 -0.9804 0.9937
C -0.3979 2.4307 -1.0983
H -0.9122 0.0434 1.6299
C -2.3443 1.2561 -0.4459
C -1.1641 -0.6138 0.7917
H 2.0144 1.5664 -0.3858
H -3.3246 0.8406 -0.6778
H 1.0078 1.2158 0.9959
C -1.8864 2.3417 -1.4122
H -2.3957 1.6738 0.5643
C 1.2514 -1.4801 1.0767
H 2.9497 -0.4150 0.3626
C 2.0629 -2.7672 1.1637
C 1.2665 0.8642 -0.0078
H 1.2743 -0.9934 2.0592
H 1.6535 -3.4431 1.9148
H 1.8979 -0.9869 -0.9139
H 0.1839 2.9566 -1.8550
H -0.5436 -2.5455 1.4942
H 0.3609 0.5919 -1.9032
H -0.2630 -2.2938 -0.2149
H 2.0528 -3.2893 0.2047
C -0.2068 -1.8046 0.7646
H -1.4765 -0.5086 -1.3003
H -0.2625 2.9634 -0.1521
H -2.4132 3.2864 -1.2840
C 0.0538 0.9706 -0.9238
C -1.2332 0.1940 -0.4980
H -2.0336 2.0130 -2.4439
H 3.1025 -2.5634 1.4210

Fc1ccc(-c2nccc(C3CC3)n2)cc1, C13H11FN2

Frequencies (harmonic, cm-1): 32, 59, 78, 87, 145, 175, 188, 296, 316, 344, 368, 407, 423, 457, 470, 523, 589, 592, 644, 682, 713, 742, 791, 813, 824, 832, 835, 844, 866, 872, 927, 941, 980, 996, 1005, 1007, 1033, 1058, 1079, 1091, 1109, 1118, 1128, 1147, 1171, 1205, 1213, 1230, 1250, 1264, 1309, 1317, 1343, 1420, 1428, 1443, 1460, 1488, 1502, 1554, 1606, 1621, 1647, 1656, 3151, 3153, 3172, 3187, 3209, 3211, 3212, 3222, 3226, 3243, 3255
Zero-point energy: 5.765 eV
Entropy at 298.15 K (vibrations below 60 cm^-1 counted as 60): 472.3 J/(mol K)
Rotational constants (GHz): 1.121, 0.287, 0.233

27
Fc1ccc(-c2nccc(C3CC3)n2)cc1
C -0.6506 -0.6633 -4.1420
C -0.2398 -1.5089 -3.1273
H 0.0567 -2.3519 3.8670
C -0.8214 1.1720 -2.6336
H 2.4515 -1.7112 3.4033
C 1.7012 -1.4715 2.6661
C -0.2781 0.8923 -0.2147
H -0.0195 -2.5426 -3.3474
H 0.0568 2.2640 3.2597
N 0.1280 0.0499 0.7404
H 2.0230 -1.4773 1.6361
C -0.4493 2.6522 1.2013
H -1.2606 1.2927 -4.7454
C 0.7008 -0.3993 3.0316
C -0.4094 0.3471 -1.5850
C 0.2498 0.5302 1.9803
N -0.5754 2.1856 -0.0405
C 0.2865 -1.8495 2.9405
H -1.0410 2.2080 -2.4264
C -0.0379 1.8643 2.2612
F -0.7657 -1.1547 -5.3861
H -0.3286 -2.1053 2.0916
C -0.1212 -0.9943 -1.8439
H -0.6878 3.6985 1.3453
C -0.9448 0.6703 -3.9217
H 0.7791 0.0299 4.0195
H 0.1977 -1.6274 -1.0300

CN(C)CC=N, C4H10N2

Frequencies (harmonic, cm-1): 107, 184, 202, 257, 275, 380, 397, 419, 666, 694, 866, 944, 1029, 1072, 1087, 1125, 1162, 1181, 1205, 1249, 1316, 1323, 1395, 1436, 1446, 1465, 1488, 1495, 1506, 1511, 1521, 1696, 2933, 2948, 2953, 3052, 3080, 3086, 3099, 3128, 3134, 3399
Zero-point energy: 3.900 eV
Entropy at 298.15 K (vibrations below 60 cm^-1 counted as 60): 340.7 J/(mol K)
Rotational constants (GHz): 6.475, 2.393, 2.096

16
CN(C)CC=N
C -1.2034 -0.7077 1.5052
H 1.8975 -0.0551 -1.7052
H -1.6087 -0.4083 2.4710
H 0.8550 -0.2485 1.6423
H 2.3545 -0.4414 -0.0439
H -0.3882 0.3412 -2.2616
N -1.7574 -1.6715 0.8938
C 1.6906 0.1630 -0.6590
H -0.4590 1.6734 -1.0891
H -1.6215 0.3345 -0.9975
N 0.3090 -0.1692 -0.3611
C 0.0033 0.0675 1.0342
H -0.1503 1.1378 1.2505
C -0.5874 0.5883 -1.2206
H -1.2492 -1.8290 0.0194
H 1.9153 1.2249 -0.4784

C[Si](C)(C)C[C@@H](N)c1ccc(F)cc1, C11H18FNSi

Frequencies (harmonic, cm-1): 40, 48, 64, 99, 122, 148, 158, 165, 170, 191, 204, 209, 220, 250, 258, 307, 339, 402, 423, 430, 448, 535, 563, 618, 643, 664, 676, 697, 703, 717, 742, 744, 778, 820, 833, 843, 856, 861, 871, 883, 910, 959, 982, 1002, 1034, 1074, 1106, 1138, 1173, 1214, 1216, 1259, 1268, 1286, 1289, 1295, 1319, 1327, 1366, 1406, 1447, 1457, 1458, 1460, 1461, 1470, 1472, 1477, 1551, 1644, 1649, 1660, 2971, 2999, 3025, 3026, 3027, 3052, 3104, 3106, 3108, 3110, 3114, 3118, 3177, 3196, 3214, 3215, 3487, 3578
Zero-point energy: 7.265 eV
Entropy at 298.15 K (vibrations below 60 cm^-1 counted as 60): 538.5 J/(mol K)
Rotational constants (GHz): 0.912, 0.381, 0.328

32
C[Si](C)(C)C[C@@H](N)c1ccc(F)cc1
H 2.0218 0.6660 -0.5462
H -0.4956 -4.1374 -0.8798
H 0.1861 2.0129 3.4925
H -1.6443 -2.3326 1.2616
H 1.4296 -3.0144 1.2493
C 0.6537 1.5255 1.4338
H -2.8454 2.9469 0.6402
C -1.8655 2.5409 0.8435
H 1.6745 2.7535 -1.7172
C 1.5838 -2.1190 0.6450
H 1.7506 1.5484 -2.8138
C 0.2098 1.5263 0.1154
H -1.2348 -0.6176 1.3603
C -1.0523 2.0514 -0.1688
C -0.1468 2.0109 2.4654
Si 0.0801 -1.7716 -0.4131
C 1.0549 0.9377 -0.9890
H -1.3905 2.0814 -1.1951
C 0.4287 -0.3291 -1.5753
H 1.7936 -1.2947 1.3273
F -2.1808 2.9758 3.1303
H 1.0902 -0.7055 -2.3650
H 2.4713 -2.2819 0.0309
H 1.6367 1.1362 1.6658
H -1.1283 -3.0826 -2.1401
C -0.2711 -3.2603 -1.4886
N 1.1938 1.9305 -2.0598
C -1.3959 2.5043 2.1460
H -2.2810 -1.2007 0.0692
H 0.5831 -3.5045 -2.1218
C -1.4048 -1.4456 0.6720
H -0.5049 -0.0507 -2.0750

O=C(O)C(=O)[C@@H]1CCC[C@]1(F)C#Cc1ccns1, C12H10FNO3S

Frequencies (harmonic, cm-1): 18, 34, 36, 70, 77, 87, 117, 146, 162, 197, 235, 257, 283, 341, 380, 386, 426, 440, 467, 504, 536, 552, 562, 594, 605, 636, 659, 720, 727, 753, 781, 805, 830, 838, 848, 878, 898, 928, 935, 956, 988, 1032, 1056, 1076, 1121, 1146, 1154, 1198, 1210, 1239, 1261, 1268, 1279, 1315, 1316, 1336, 1349, 1362, 1372, 1413, 1448, 1478, 1496, 1512, 1547, 1755, 1839, 2297, 3066, 3079, 3084, 3103, 3122, 3134, 3145, 3209, 3234, 3644
Zero-point energy: 5.541 eV
Entropy at 298.15 K (vibrations below 60 cm^-1 counted as 60): 544.0 J/(mol K)
Rotational constants (GHz): 0.668, 0.240, 0.203

28
O=C(O)C(=O)[C@@H]1CCC[C@]1(F)C#Cc1ccns1
S 4.3476 -0.9871 -0.9957
C 0.9823 -0.1609 0.6899
N 4.7690 -0.9283 -2.5779
C 2.5446 -0.2456 -2.5842
C 1.7962 -0.3059 -0.1918
C 3.7338 -0.5258 -3.2931
C -1.2530 -0.0378 -1.3578
H -3.4208 -0.1237 1.9761
C -1.4470 -0.6474 1.1947
H -1.8608 0.9367 3.5239
H -2.3908 2.3118 2.5543
C -1.4505 -1.0853 -0.2415
H 1.6161 0.0901 -3.0185
O -1.2039 1.1448 -1.1674
O -1.6013 -2.2356 -0.5916
H -1.5434 -1.5588 1.7816
C -1.8802 1.3524 2.5165
H 3.8510 -0.4341 -4.3629
H 0.2666 1.8763 2.6648
H -1.2541 -1.5553 -2.4241
C -0.4606 1.4615 1.9704
F 0.2528 -0.6143 2.8384
C -2.5535 0.3739 1.5485
C -0.1079 0.0160 1.6436
H -2.8711 0.9072 0.6544
H -0.4506 2.0372 1.0465
O -1.1453 -0.5982 -2.5593
C 2.7349 -0.4638 -1.2380

CC(C)CC(=O)C(=O)CC=O, C8H12O3

Frequencies (harmonic, cm-1): 32, 62, 68, 73, 108, 139, 147, 221, 239, 266, 312, 346, 367, 423, 442, 517, 535, 624, 721, 727, 813, 871, 914, 921, 939, 966, 982, 1003, 1069, 1142, 1153, 1200, 1213, 1246, 1290, 1320, 1338, 1372, 1382, 1409, 1413, 1427, 1436, 1470, 1492, 1501, 1511, 1515, 1758, 1765, 1782, 2965, 3028, 3032, 3043, 3057, 3061, 3102, 3107, 3115, 3118, 3120, 3127
Zero-point energy: 5.137 eV
Entropy at 298.15 K (vibrations below 60 cm^-1 counted as 60): 467.6 J/(mol K)
Rotational constants (GHz): 1.620, 0.768, 0.698

23
CC(C)CC(=O)C(=O)CC=O
H -2.9648 0.8748 -2.7755
H 2.1475 0.1644 0.1521
H 0.1681 -1.3792 0.2711
H 0.9027 -2.4583 2.3983
H -0.5278 0.2358 2.7644
O -2.1863 -0.2359 -1.2928
C 0.3694 0.5285 -1.8514
C 1.4049 -1.5752 2.0042
H 1.7443 -0.9769 2.8517
H -0.7700 2.0724 -2.8221
C -0.7458 0.9833 -2.7596
C 0.4611 -0.7649 1.1262
H -1.4813 0.2070 1.2773
H -1.3188 -1.2546 2.2458
H -0.5883 0.5779 -3.7594
O 1.2144 -0.2689 -2.1817
C -2.0767 0.5095 -2.2357
C 1.2001 0.4757 0.5931
H 1.3861 1.1783 1.4054
H 2.2821 -1.9025 1.4466
C -0.7925 -0.3677 1.8940
C 0.3966 1.1743 -0.4571
O -0.2250 2.2021 -0.2948